# Computed conformers (isolated molecules, atoms numbered as in the SMILES, hydrogens last, from a machine-learned potential, ±0.4 kJ/mol)

## C[C@H](CCCl)N(C)C

conformer	shape	relative energy (kJ/mol)
1	C1-C2-C3-C4 175°; C2-C3-C4-Cl5 -66°; C1-C2-N6-C7 -76°	0.00
2	C1-C2-C3-C4 179°; C2-C3-C4-Cl5 -176°; C1-C2-N6-C7 -71°	2.01
3	C1-C2-C3-C4 56°; C2-C3-C4-Cl5 60°; C1-C2-N6-C7 -76°	5.85
4	C1-C2-C3-C4 63°; C2-C3-C4-Cl5 61°; C1-C2-N6-C7 71°	6.92
5	C1-C2-C3-C4 66°; C2-C3-C4-Cl5 176°; C1-C2-N6-C7 -163°	8.36

## C[C@H](CCCl)P(=O)(O)O

conformer	shape	relative energy (kJ/mol)
1	C1-C2-C3-C4 58°; C2-C3-C4-Cl5 60°; C1-C2-P6-O7 -55°; C2-P6-O8-H18 120°; C2-P6-O9-H19 -157°	0.00
2	C1-C2-C3-C4 57°; C2-C3-C4-Cl5 59°; C1-C2-P6-O7 -55°; C2-P6-O8-H18 -147°; C2-P6-O9-H19 134°	0.03
3	C1-C2-C3-C4 170°; C2-C3-C4-Cl5 -60°; C1-C2-P6-O7 -48°; C2-P6-O8-H18 -158°; C2-P6-O9-H19 114°	1.49
4	C1-C2-C3-C4 179°; C2-C3-C4-Cl5 -54°; C1-C2-P6-O7 65°; C2-P6-O8-H18 35°; C2-P6-O9-H19 144°	3.61
5	C1-C2-C3-C4 176°; C2-C3-C4-Cl5 -173°; C1-C2-P6-O7 -45°; C2-P6-O8-H18 -150°; C2-P6-O9-H19 133°	5.02

## C[C@H](CCCl)[N+](=O)[O-]

conformer	shape	relative energy (kJ/mol)
1	C1-C2-C3-C4 -179°; C2-C3-C4-Cl5 -64°; C1-C2-N6-O7 -106°	0.00
2	C1-C2-C3-C4 -180°; C2-C3-C4-Cl5 -177°; C1-C2-N6-O7 59°	3.65
3	C1-C2-C3-C4 60°; C2-C3-C4-Cl5 60°; C1-C2-N6-O7 60°	4.03
4	C1-C2-C3-C4 -60°; C2-C3-C4-Cl5 -180°; C1-C2-N6-O7 -156°	8.11
5	C1-C2-C3-C4 67°; C2-C3-C4-Cl5 177°; C1-C2-N6-O7 -122°	9.68

## C[C@H](CCF)C(=O)O

conformer	shape	relative energy (kJ/mol)
1	C1-C2-C3-C4 173°; C2-C3-C4-F5 -61°; C1-C2-C6-O7 103°; C2-C6-O8-H17 178°	0.00
2	C1-C2-C3-C4 62°; C2-C3-C4-F5 57°; C1-C2-C6-O7 17°; C2-C6-O8-H17 -178°	4.87
3	C1-C2-C3-C4 173°; C2-C3-C4-F5 -178°; C1-C2-C6-O7 100°; C2-C6-O8-H17 177°	5.33
4	C1-C2-C3-C4 -56°; C2-C3-C4-F5 76°; C1-C2-C6-O7 126°; C2-C6-O8-H17 -180°	6.84
5	C1-C2-C3-C4 -58°; C2-C3-C4-F5 -61°; C1-C2-C6-O7 0°; C2-C6-O8-H17 -179°	7.69